**Calculated bond lengths and angles of OB(O)[C@@H]1CCC[C@H]1/C=N/c1coc(C(F)F)c1 (isolated molecules, atoms numbered as in the SMILES, hydrogens last)**

bond	length (Å)
O1-B2	1.366
B2-O3	1.359
B2-C4	1.583
C4-C5	1.551
C5-C6	1.538
C6-C7	1.523
C7-C8	1.532
C8-C9	1.494
C9=N10	1.277
N10-C11	1.399
C11:C12	1.360
C12:O13	1.357
O13:C14	1.358
C14-C15	1.485
C15-F16	1.353
C15-F17	1.359
C14:C18	1.352
C8-C4	1.550
C18:C11	1.440

angle	value (degrees)
O1-B2-O3	118.8
O1-B2-C4	119.5
O3-B2-C4	121.7
B2-C4-C5	116.4
B2-C4-C8	113.8
C5-C4-C8	104.9
C4-C5-C6	106.3
C5-C6-C7	104.3
C6-C7-C8	102.4
C7-C8-C9	112.7
C7-C8-C4	104.0
C9-C8-C4	115.9
C8-C9-N10	122.8
C9-N10-C11	119.4